Bond strengths of COP(=O)(OC)c1ccc(C(=O)O)cc1, computed (gas phase, 298.15 K, ±0.6 kcal/mol)

bond: radicals formed; bond dissociation enthalpy (kcal/mol)
C-O: [CH3] (methyl radical) + COP([O])(=O)c1ccc(C(=O)O)cc1; 91.0
C-H: [CH2]OP(=O)(OC)c1ccc(C(=O)O)cc1 + [H] (hydrogen atom); 99.4
C-P: CO[P](=O)OC + O=C(O)c1cc[c]cc1; 102.9
C-C: COP(=O)(OC)c1cc[c]cc1 + O=[C]O; 106.1
O-P: C[O] (methoxy radical) + CO[P](=O)c1ccc(C(=O)O)cc1; 109.4
C-O: COP(=O)(OC)c1ccc([C]=O)cc1 + [OH] (hydroxyl radical); 109.8
O-H: COP(=O)(OC)c1ccc(C([O])=O)cc1 + [H] (hydrogen atom); 109.9
C-H: COP(=O)(OC)c1[c]cc(C(=O)O)cc1 + [H] (hydrogen atom); 113.6
C-H: COP(=O)(OC)c1c[c]c(C(=O)O)cc1 + [H] (hydrogen atom); 114.1